Calculated forces (eV/Å, ±0.009) and positions (Å), distorted molecules. Atoms in the order of the SMILES, hydrogens last

**CO[C@@H]1OCOO1**

Energy above the relaxed shape: 0.524 eV

C1: force (0.001, 1.784, 1.190); at (1.691, 0.584, 1.131)
O2: force (0.597, -0.762, 2.489); at (0.288, 0.615, 0.921)
C3: force (1.196, 1.248, -4.487); at (-0.073, 0.366, -0.306)
O4: force (0.877, -0.301, 0.563); at (-1.444, 0.550, -0.435)
C5: force (-2.247, -1.154, -2.403); at (-1.876, -0.758, -0.627)
O6: force (0.141, 0.076, -0.130); at (-0.882, -1.646, -0.239)
O7: force (-0.412, -0.114, 1.463); at (0.223, -0.913, -0.887)
H8: force (0.441, 0.273, 0.031); at (2.111, 1.310, 0.445)
H9: force (-0.100, -1.398, -0.445); at (2.200, -0.331, 0.994)
H10: force (-0.328, 0.010, -0.988); at (1.877, 0.877, 2.192)
H11: force (-0.555, 0.207, 0.898); at (0.506, 0.952, -1.086)
H12: force (0.281, 0.157, 1.773); at (-2.099, -0.902, -1.760)
H13: force (0.107, -0.024, 0.046); at (-2.766, -0.964, -0.034)

Bond to hydrogen, length, relaxed length, force on H away from its neighbour:
C1–H8 1.084 1.094 0.334
C1–H9 1.056 1.089 1.221
C1–H10 1.116 1.084 -0.991
C3–H11 1.134 1.095 -0.794
C5–H12 1.164 1.091 -1.800
C5–H13 1.089 1.086 -0.058

**CC(=O)N/C=C(\C)C(C)(C)C**

Energy above the relaxed shape: 1.461 eV

C1: force (1.355, -3.564, -1.169); at (-2.875, -2.907, 1.647)
C2: force (-3.129, -1.383, -1.921); at (-1.884, -2.481, 0.555)
O3: force (0.827, 0.592, 1.893); at (-1.924, -3.017, -0.569)
N4: force (1.312, 0.566, 0.279); at (-1.324, -1.302, 0.824)
C5: force (-0.967, -3.116, -4.050); at (-0.423, -0.680, -0.030)
C6: force (-0.129, 2.010, 0.947); at (0.272, 0.393, 0.167)
C7: force (2.688, 2.668, 0.650); at (0.043, 0.992, 1.533)
C8: force (1.458, -2.766, 1.621); at (1.122, 1.094, -0.897)
C9: force (-1.025, 1.025, -3.667); at (0.675, 2.485, -1.084)
C10: force (0.589, -0.746, -1.633); at (2.575, 1.100, -0.296)
C11: force (-2.544, 2.476, 0.780); at (1.150, 0.260, -2.223)
H12: force (0.608, 0.938, 1.705); at (-2.654, -2.641, 2.625)
H13: force (-1.434, 0.919, -0.660); at (-3.862, -2.657, 1.422)
H14: force (0.321, 1.293, -0.234); at (-2.925, -4.044, 1.678)
H15: force (0.155, 0.510, 0.608); at (-1.433, -1.011, 1.764)
H16: force (-0.088, 0.723, 1.894); at (-0.414, -1.205, -1.055)
H17: force (0.630, -0.397, 0.027); at (-0.997, 1.343, 1.702)
H18: force (-1.799, -2.139, 0.158); at (0.756, 1.968, 1.612)
H19: force (-0.703, 0.683, -0.557); at (0.429, 0.299, 2.331)
H20: force (-0.030, 0.684, 1.253); at (0.605, 3.048, -0.202)
H21: force (-0.882, -0.958, 1.141); at (1.342, 3.068, -1.826)
H22: force (1.085, 0.341, 0.575); at (-0.356, 2.439, -1.565)
H23: force (-0.166, 0.757, 0.085); at (2.677, 1.595, 0.656)
H24: force (-0.196, -0.460, 1.280); at (3.198, 1.581, -1.111)
H25: force (-0.511, 0.727, -0.724); at (2.973, 0.074, -0.059)
H26: force (0.643, -1.499, 0.226); at (1.501, -0.710, -2.075)
H27: force (1.409, -0.026, 0.353); at (0.090, 0.231, -2.643)
H28: force (0.522, 0.141, -0.859); at (1.773, 0.825, -2.875)

Bond to hydrogen, length, relaxed length, force on H away from its neighbour:
C1–H12 1.037 1.089 1.978
C1–H13 1.043 1.090 1.720
C1–H14 1.139 1.086 -1.312
N4–H15 0.990 1.004 0.710
C5–H16 1.152 1.076 -2.016
C7–H17 1.111 1.092 -0.711
C7–H18 1.211 1.086 -2.772
C7–H19 1.125 1.093 -1.057
C9–H20 1.049 1.089 1.423
C9–H21 1.156 1.091 -1.725
C9–H22 1.139 1.091 -1.239
C10–H23 1.078 1.089 0.407
C10–H24 1.133 1.091 -1.224
C10–H25 1.126 1.090 -0.996
C11–H26 1.042 1.090 1.644
C11–H27 1.141 1.089 -1.439
C11–H28 1.064 1.090 0.907